Isomers, calculated (isolated molecules, 298.15 K)

C7H8ClF3O (±0.2 kcal/mol)

isomer,enthalpy above the lowest of these (kcal/mol)
O=C1CC[C@@H](Cl)C[C@H]1C(F)(F)F,1.2
O=C1CC[C@@H](Cl)C[C@@H]1C(F)(F)F,0.0

C11H9Cl (±0.2 kcal/mol)

isomer,enthalpy above the lowest of these (kcal/mol)
C#CC/C=C\c1ccc(Cl)cc1,1.9
C#CC/C=C/c1ccc(Cl)cc1,0.0

C11H20F2N2O6S2 (±0.3 kcal/mol)

isomer,enthalpy above the lowest of these (kcal/mol)
CCO[C@@H](O[C@]1(C(=O)OC)[C@@H](SC)CN[C@@H]1S(N)(=O)=O)C(F)F,4.2
CCO[C@@H](O[C@@]1(C(=O)OC)[C@H](SC)CN[C@@H]1S(N)(=O)=O)C(F)F,2.8
CCO[C@@H](O[C@]1(C(=O)OC)[C@@H](SC)CN[C@H]1S(N)(=O)=O)C(F)F,1.8
CCO[C@@H](O[C@@]1(C(=O)OC)[C@@H](SC)CN[C@@H]1S(N)(=O)=O)C(F)F,0.0

C10H13NO4S2 (±0.3 kcal/mol)

isomer,enthalpy above the lowest of these (kcal/mol)
C#COC(=O)N1CSCC[C@@H]1O[C@@]1(O)C[C@@H]1S,3.7
C#COC(=O)N1CSCC[C@@H]1O[C@@]1(O)C[C@H]1S,3.1
C#COC(=O)N1CSCC[C@@H]1O[C@]1(O)C[C@@H]1S,2.5
C#COC(=O)N1CSCC[C@@H]1O[C@]1(O)C[C@H]1S,0.0

C6H10O3 (±0.19 kcal/mol)

isomer,enthalpy above the lowest of these (kcal/mol)
CC/C(O)=C\C(=O)OC,8.4
CC/C(O)=C/C(=O)OC,0.0

C12H13NO3 (±0.3 kcal/mol)

isomer,enthalpy above the lowest of these (kcal/mol)
COC(=O)[C@@H]1CC[C@@H](c2ccncc2)C1=O,0.2
COC(=O)[C@@H]1CC[C@H](c2ccncc2)C1=O,0.0

C12H16OSi (±0.6 kcal/mol)

isomer,enthalpy above the lowest of these (kcal/mol)
C[Si](C)(C)[C@@H]1C=C1Oc1ccccc1,15.6
C[Si](C)(C)CC#COc1ccccc1,0.0

C8H9NO3S (±0.6 kcal/mol)

isomer,enthalpy above the lowest of these (kcal/mol)
C[S@@](=O)Cc1ccc([N+](=O)[O-])cc1,82.1
CSCOc1cccc([N+](=O)[O-])c1,78.6
C/C=C/COC(=O)c1cc(S)on1,53.8
O=C(O)C/C(Cc1cccs1)=N/O,30.8
CC(=O)c1cccnc1S(C)(=O)=O,22.9
CC(=O)c1ncccc1S(C)(=O)=O,19.7
CC(=O)c1ccc(S(C)(=O)=O)nc1,19.0
CS(=O)(=O)c1ccc(C(N)=O)cc1,0.0